# Enthalpies of isomers (calculated, isolated molecules, 298.15 K, from a machine-learned potential, ±0.2 kcal/mol)

## C10H19F2NSi

{"isomer": "C[Si](C)(C)[C@@H]1CCN(C(F)F)[C@H]2C[C@@H]12", "delta_h_relative_to_the_lowest_isomer_listed_kcal_per_mol": 1.6}
{"isomer": "C[Si](C)(C)[C@@H]1CCN(C(F)F)[C@@H]2C[C@@H]21", "delta_h_relative_to_the_lowest_isomer_listed_kcal_per_mol": 0.0}
{"isomer": "C[Si](C)(C)[C@@H]1CCN(C(F)F)[C@@H]2C[C@H]21", "delta_h_relative_to_the_lowest_isomer_listed_kcal_per_mol": 30.5}
{"isomer": "C[Si](C)(C)[C@@H]1CCN(C(F)F)[C@H]2C[C@H]12", "delta_h_relative_to_the_lowest_isomer_listed_kcal_per_mol": 32.6}

## C9H12

{"isomer": "C#CC/C=C(/C)C1CC1", "delta_h_relative_to_the_lowest_isomer_listed_kcal_per_mol": 0.0}
{"isomer": "C#CC/C=C(\\C)C1CC1", "delta_h_relative_to_the_lowest_isomer_listed_kcal_per_mol": 0.0}